Isomers (calculated, gas phase, 298.15 K)

**C14H17BN2O6S (±0.3 kcal/mol)**

isomer	enthalpy above the lowest of these (kcal/mol)
CC(=O)N[C@@]1(/C=C\c2sc(B(O)OC(=O)O)cc2C=O)CCNC1	2.0
CC(=O)N[C@@]1(/C=C/c2sc(B(O)OC(=O)O)cc2C=O)CCNC1	0.0

**C10H18O (±0.2 kcal/mol)**

isomer	enthalpy above the lowest of these (kcal/mol)
CC(C)(C)[C@@H]1CC[C@@H](C=O)C1	0.5
CC(C)(C)[C@@H]1CC[C@H](C=O)C1	0.0

**C14H21N2O2P (±0.3 kcal/mol)**

isomer	enthalpy above the lowest of these (kcal/mol)
CO/C=C(\P(C)C)C1(C(=O)Cc2c[nH]cn2)CCC1	0.2
CO/C=C(/P(C)C)C1(C(=O)Cc2c[nH]cn2)CCC1	0.0

**C12H10N10O2 (±0.3 kcal/mol)**

isomer	enthalpy above the lowest of these (kcal/mol)
O=C(Nc1c[nH]cn1)Nc1nnc(O)cc1/N=N/c1cccnn1	0.0
O=C(Nc1c[nH]cn1)Nc1nnc(O)cc1/N=N\c1cccnn1	8.6

**C11H20ClNO3S (±0.3 kcal/mol)**

isomer	enthalpy above the lowest of these (kcal/mol)
CS(=O)(=O)[C@@H]1C[C@@H]2CCCN[C@H]2CC[C@@]1(O)Cl	0.2
CS(=O)(=O)[C@@H]1C[C@@H]2CCCN[C@H]2CC[C@]1(O)Cl	0.0
CS(=O)(=O)[C@@H]1C[C@@H]2CCCN[C@@H]2CC[C@]1(O)Cl	0.5
CS(=O)(=O)[C@@H]1C[C@H]2CCCN[C@@H]2CC[C@@]1(O)Cl	4.0

**C7H9F3O3S (±0.2 kcal/mol)**

isomer	enthalpy above the lowest of these (kcal/mol)
CS(=O)(=O)/C=C/[C@@H]1C[C@@H]1OC(F)(F)F	0.0
CS(=O)(=O)/C=C/[C@@H]1C[C@H]1OC(F)(F)F	0.7
CS(=O)(=O)/C=C\[C@@H]1C[C@@H]1OC(F)(F)F	1.6
CS(=O)(=O)/C=C\[C@@H]1C[C@H]1OC(F)(F)F	1.3

**C4H4ClNO4 (±0.5 kcal/mol)**

isomer	enthalpy above the lowest of these (kcal/mol)
O=C(O)CC(=O)O/N=C\Cl	0.0
O=C1O[C@@H](Cl)C[C@@H]1[N+](=O)[O-]	33.0
O=C(CCl)C(=O)C[N+](=O)[O-]	51.1
O=C1OC[C@@H](Cl)[C@@H]1[N+](=O)[O-]	36.8
O=C1OC[C@@H]([N+](=O)[O-])[C@@H]1Cl	36.3

**C6H13ClN4O (±0.2 kcal/mol)**

isomer	enthalpy above the lowest of these (kcal/mol)
CN[C@@](C(N)=O)([C@H](N)Cl)N1CC1	0.0
CN[C@@](C(N)=O)([C@@H](N)Cl)N1CC1	0.5